Calculated conformers of COC(=O)[C@H]1CO[C@H](C(N)=O)C1 (isolated molecules, atoms numbered as in the SMILES, hydrogens last, from a machine-learned potential, ±0.4 kJ/mol)

{"conformer": "1", "shape": "C1-O2-C3-O4 0°; O2-C3-C5-C6 129°; O7-C8-C9-N10 4°; C8-C9-N10-H20 174°", "energy_above_the_lowest_kj_per_mol": 0.0}
{"conformer": "2", "shape": "C1-O2-C3-O4 1°; O2-C3-C5-C6 73°; O7-C8-C9-N10 3°; C8-C9-N10-H20 174°", "energy_above_the_lowest_kj_per_mol": 0.7}